**Enthalpies of isomers (calculated, isolated molecules, 298.15 K)**

C8H16N2O (±2 kJ/mol):

isomer: enthalpy above the lowest of these (kJ/mol)
- CCN1C[C@H](N(C)C)CC1=O: 0
- CC(=O)NC[C@H](CN)C1CC1: 36
- ON[C@]12CCCN[C@H]1CCC2: 147
- O/N=C\[C@H]1CCCCNCC1: 198
- CC(C)[C@H]1[C@H]2C[C@H](NO)N[C@H]21: 235

C10H10O5 (±3 kJ/mol):

- COC(=O)c1cccc(OCC(=O)O)c1: 0
- COC(=O)COc1cccc(C(=O)O)c1: 0
- CC(=O)Oc1cccc(OCC(=O)O)c1: 3
- CC(=O)OCOC(=O)/C=C/c1ccco1: 76
- COC(=O)[C@H](C=O)Oc1ccccc1O: 100

C5H10N2O2 (±0.8 kJ/mol):

- NC[C@H]1C[C@@H](N)OC1=O: 0
- NC[C@H]1C[C@H](N)OC1=O: 5

C11H10N6O3 (±4 kJ/mol):

- CCONc1c(OC(=O)c2ncncn2)ccn1C#N: 0
- N#Cc1nc(Nc2cccnc2)c(OCC[N+](=O)[O-])[nH]1: 33
- N#CO/N=C(/OCc1ccccc1CO)n1ncnn1: 147